Conformers, calculated (isolated molecules, atoms numbered as in the SMILES, hydrogens last, ±0.4 kJ/mol)

**C=C[C@@H](OC(=O)CF)[S@](C)=O**

conformer: shape | energy above the lowest (kJ/mol)
- 1: C1-C2-C3-O4 1°; C2-C3-O4-C5 -143°; C3-O4-C5-O6 16°; O4-C5-C7-F8 -7°; C2-C3-S9-C10 -60° | 0.00
- 2: C1-C2-C3-O4 2°; C2-C3-O4-C5 -142°; C3-O4-C5-O6 19°; O4-C5-C7-F8 -168°; C2-C3-S9-C10 -58° | 1.93
- 3: C1-C2-C3-O4 128°; C2-C3-O4-C5 -158°; C3-O4-C5-O6 2°; O4-C5-C7-F8 -177°; C2-C3-S9-C10 77° | 2.57
- 4: C1-C2-C3-O4 151°; C2-C3-O4-C5 -145°; C3-O4-C5-O6 19°; O4-C5-C7-F8 -168°; C2-C3-S9-C10 -54° | 2.72
- 5: C1-C2-C3-O4 129°; C2-C3-O4-C5 -160°; C3-O4-C5-O6 1°; O4-C5-C7-F8 -8°; C2-C3-S9-C10 81° | 4.93

**CO[C@@H]1CCCCCS1**

- 1: C1-O2-C3-C4 -165° | 0.00
- 2: C1-O2-C3-C4 -165° | 1.98
- 3: C1-O2-C3-C4 -162° | 3.86
- 4: C1-O2-C3-C4 -164° | 8.67
- 5: C1-O2-C3-C4 70° | 10.25

**C1C[C@@H]2CC[C@@H]3CNCC[C@@]23C1**

- 1: C5 on C6 equatorial; C12 on C11 axial; C3 on C11 equatorial | 0.00
- 2: C5 on C6 equatorial; C12 on C11 axial; C3 on C11 equatorial | 7.08
- 3: C5 on C6 equatorial; C12 on C11 axial; C3 on C11 equatorial | 8.24
- 4: differs in other angles | 22.34
- 5: differs in other angles | 27.65

**C1C[C@@H]2CC[C@H]3CNCC[C@@]23C1**

- 1: C5 on C6 axial; C12 on C11 axial; C3 on C11 equatorial | 0.00
- 2: C5 on C6 equatorial; C12 on C11 equatorial; C3 on C11 axial | 3.96
- 3: differs in other angles | 12.94
- 4: differs in other angles | 14.69

**CC(C)CC(=O)O[C@@H](C)CC(F)(F)F**

- 1: C1-C2-C4-C5 179°; C2-C4-C5-O6 115°; C4-C5-O7-C8 177°; C5-O7-C8-C9 84°; O7-C8-C10-C11 73° | 0.00
- 2: C1-C2-C4-C5 -171°; C2-C4-C5-O6 24°; C4-C5-O7-C8 -179°; C5-O7-C8-C9 85°; O7-C8-C10-C11 72° | 0.88
- 3: C1-C2-C4-C5 67°; C2-C4-C5-O6 20°; C4-C5-O7-C8 -175°; C5-O7-C8-C9 155°; O7-C8-C10-C11 176° | 1.95
- 4: C1-C2-C4-C5 68°; C2-C4-C5-O6 20°; C4-C5-O7-C8 -176°; C5-O7-C8-C9 82°; O7-C8-C10-C11 173° | 2.81
- 5: C1-C2-C4-C5 -64°; C2-C4-C5-O6 -43°; C4-C5-O7-C8 180°; C5-O7-C8-C9 82°; O7-C8-C10-C11 173° | 3.06

**C#C[C@@H]1Cc2cc(C(=O)OC)ccc2C[C@H](OCO)C1**

- 1: C6-C7-C8-O9 1°; C7-C8-O10-C11 180°; C15-C16-O17-C18 148°; C16-O17-C18-O19 -72°; O17-C18-O19-H36 -63° | 0.00
- 2: C6-C7-C8-O9 180°; C7-C8-O10-C11 -180°; C15-C16-O17-C18 148°; C16-O17-C18-O19 -77°; O17-C18-O19-H36 86° | 9.30
- 3: C6-C7-C8-O9 -177°; C7-C8-O10-C11 -179°; C15-C16-O17-C18 -86°; C16-O17-C18-O19 62°; O17-C18-O19-H36 65° | 9.42
- 4: C6-C7-C8-O9 -180°; C7-C8-O10-C11 180°; C15-C16-O17-C18 84°; C16-O17-C18-O19 -179°; O17-C18-O19-H36 -58° | 11.30
- 5: C6-C7-C8-O9 0°; C7-C8-O10-C11 -180°; C15-C16-O17-C18 168°; C16-O17-C18-O19 -158°; O17-C18-O19-H36 55° | 11.46